# Geometry, calculated (gas phase, Å, at the energy minimum)

20
C9H9BrO
C -0.341 1.029 -0.714
H 1.479 -1.746 0.530
H -0.084 3.102 -1.192
C 0.764 -1.950 -0.262
H -1.216 -1.550 -0.934
H -0.521 2.177 2.966
Br 0.361 -1.908 -3.200
O 0.853 -3.301 -0.774
H -1.075 -1.931 0.779
C -0.586 0.510 1.618
H -0.734 -0.217 2.406
H -0.195 3.846 1.167
C 1.320 -2.261 -1.575
C -0.527 0.081 0.293
C -0.612 -1.385 -0.044
C -0.467 1.860 1.934
C -0.223 2.378 -0.401
H -0.292 0.706 -1.746
C -0.285 2.797 0.924
H 2.382 -2.238 -1.775
SMILES: Br[C@@H]1O[C@@H]1Cc1ccccc1

18
C8H7BrO2
O 1.345 0.040 0.323
H 0.803 2.365 -0.529
H 0.747 -1.005 2.004
C -1.285 2.137 -1.029
C 1.404 -1.049 1.142
O 1.478 -2.339 0.526
Br 4.102 -1.343 0.057
C 2.628 -1.830 1.160
H -0.861 -1.512 0.179
C -0.985 -0.485 -0.133
C 0.085 0.399 -0.110
H -1.396 3.154 -1.377
H 2.965 -2.358 2.040
H -3.332 1.606 -1.417
C -2.218 -0.036 -0.602
C -2.374 1.268 -1.050
H -3.053 -0.721 -0.625
C -0.054 1.708 -0.558
SMILES: Br[C@@H]1O[C@@H]1Oc1ccccc1

17
C8H7BrO
H 3.029 -1.778 -1.274
C -0.705 1.434 1.590
C 2.029 -1.368 -1.274
H 1.625 -1.813 0.816
C 0.145 -0.340 0.192
C 0.252 0.462 1.326
Br 1.884 -0.008 -2.611
C 1.196 -1.352 -0.068
H -1.022 -0.813 -1.538
H -0.614 2.055 2.469
C -1.899 0.789 -0.399
H 1.087 0.328 2.002
H -2.738 0.911 -1.068
C -0.937 -0.178 -0.669
H -2.531 2.351 0.932
C -1.783 1.599 0.726
O 0.981 -2.279 -1.154
SMILES: Br[C@@H]1O[C@@H]1c1ccccc1

17
C8H7BrO
H -1.765 -1.197 -2.541
C -0.496 -1.095 -0.817
C 0.977 -0.860 1.166
C -1.387 -0.571 -1.746
C -0.420 1.032 0.314
H 1.000 -1.940 1.259
Br 3.776 -1.122 2.022
C 2.202 -0.150 1.526
H -0.183 -2.129 -0.887
C -1.315 1.553 -0.614
H -1.640 2.579 -0.527
H -0.057 1.641 1.130
O 1.141 -0.168 2.426
C -0.004 -0.294 0.212
H 2.459 0.805 1.088
H -2.493 1.161 -2.366
C -1.796 0.754 -1.646
SMILES: Br[C@@H]1O[C@H]1c1ccccc1